**Calculated proton affinities (isolated molecules, 298.15 K, ±0.02 eV)**

COc1ccc(CC(N)(C#N)C(F)(F)F)cc1:

ion formed: atom; proton affinity (eV)
- COc1ccc(CC([NH3+])(C#N)C(F)(F)F)cc1: N; 8.794
- COc1ccc(CC(N)(C#[NH+])C(F)(F)F)cc1: N; 8.172
- C[OH+]c1ccc(CC(N)(C#N)C(F)(F)F)cc1: O; 8.040

CC(=S)c1ccc([N+](=O)[O-])cc1:

- CC(=[SH+])c1ccc([N+](=O)[O-])cc1: S; 8.643

OCNc1csnn1:

- OCNc1csn[nH+]1: N; 9.198
- OCNc1cs[nH+]n1: N; 9.026
- OC[NH2+]c1csnn1: N; 8.784

CC(=O)NC1CCCC(C)N1:

- CC(=O)NC1CCCC(C)[NH2+]1: N; 10.221
- CC(=[OH+])NC1CCCC(C)N1: O; 9.394

CCc1ncc(C(N)=O)cn1:

- CCc1ncc(C(N)=O)c[nH+]1: N; 9.424
- CCc1ncc(C(N)=[OH+])cn1: O; 8.891

CCc1ncc(C(C)(F)CCN(C)C)nc1N:

- CCc1ncc(C(C)(F)CC[NH+](C)C)nc1N: N; 10.483
- CCc1ncc(C(C)(F)CCN(C)C)[nH+]c1N: N; 10.337
- CCc1[nH+]cc(C(C)(F)CCN(C)C)nc1N: N; 9.989
- CCc1ncc(C(C)(F)CCN(C)C)nc1[NH3+]: N; 9.063